Effects of one substituent (computed, gas phase, 298.15 K, ±0.7 kcal/mol):

**Bond dissociation enthalpy**

substituent	molecule	product	bond dissociation enthalpy (kcal/mol)
ethynyl	C#CCNC(=O)c1cccc(-c2ccccc2)c1	C#C[CH]NC(=O)c1cccc(-c2ccccc2)c1 + [H]	81.9
fluoro	O=C(NCF)c1cccc(-c2ccccc2)c1	O=C(N[CH]F)c1cccc(-c2ccccc2)c1 + [H]	98.5
formyl	O=CCNC(=O)c1cccc(-c2ccccc2)c1	O=C[CH]NC(=O)c1cccc(-c2ccccc2)c1 + [H]	79.5
methyl	CCNC(=O)c1cccc(-c2ccccc2)c1	C[CH]NC(=O)c1cccc(-c2ccccc2)c1 + [H]	92.4
hydroxy	O=C(NCO)c1cccc(-c2ccccc2)c1	O=C(N[CH]O)c1cccc(-c2ccccc2)c1 + [H]	92.6
cyano	N#CCNC(=O)c1cccc(-c2ccccc2)c1	N#C[CH]NC(=O)c1cccc(-c2ccccc2)c1 + [H]	84.1
bromo	O=C(NCBr)c1cccc(-c2ccccc2)c1	O=C(N[CH]Br)c1cccc(-c2ccccc2)c1 + [H]	95.6
methylthio	CSCNC(=O)c1cccc(-c2ccccc2)c1	CS[CH]NC(=O)c1cccc(-c2ccccc2)c1 + [H]	91.1
vinyl	C=CCNC(=O)c1cccc(-c2ccccc2)c1	C=C[CH]NC(=O)c1cccc(-c2ccccc2)c1 + [H]	79.1
mercapto	O=C(NCS)c1cccc(-c2ccccc2)c1	O=C(N[CH]S)c1cccc(-c2ccccc2)c1 + [H]	91.8
ethyl	CCCNC(=O)c1cccc(-c2ccccc2)c1	CC[CH]NC(=O)c1cccc(-c2ccccc2)c1 + [H]	92.8
H	CNC(=O)c1cccc(-c2ccccc2)c1	[CH2]NC(=O)c1cccc(-c2ccccc2)c1 + [H]	93.3
chloro	O=C(NCCl)c1cccc(-c2ccccc2)c1	O=C(N[CH]Cl)c1cccc(-c2ccccc2)c1 + [H]	94.5
hydroxymethyl	O=C(NCCO)c1cccc(-c2ccccc2)c1	O=C(N[CH]CO)c1cccc(-c2ccccc2)c1 + [H]	93.1
methoxy	COCNC(=O)c1cccc(-c2ccccc2)c1	CO[CH]NC(=O)c1cccc(-c2ccccc2)c1 + [H]	94.2
aminomethyl	NCCNC(=O)c1cccc(-c2ccccc2)c1	NC[CH]NC(=O)c1cccc(-c2ccccc2)c1 + [H]	91.8
amino	NCNC(=O)c1cccc(-c2ccccc2)c1	N[CH]NC(=O)c1cccc(-c2ccccc2)c1 + [H]	93.2

**Deprotonation enthalpy**

substituent	molecule	product	deprotonation enthalpy (kcal/mol)
trifluoromethoxy	O=C(COC(F)(F)F)C(O)S	O=C([CH-]OC(F)(F)F)C(O)S	338.9
silyl	O=C(C[SiH3])C(O)S	O=C([CH-][SiH3])C(O)S	340.1
chloromethyl	O=C(CCCl)C(O)S	O=C([CH-]CCl)C(O)S	338.6
phenyl	O=C(Cc1ccccc1)C(O)S	O=C([CH-]c1ccccc1)C(O)S	336.6
H	CC(=O)C(O)S	[CH2-]C(=O)C(O)S	351.9
methyl	CCC(=O)C(O)S	C[CH-]C(=O)C(O)S	351.5
carbamoyl	NC(=O)CC(=O)C(O)S	NC(=O)[CH-]C(=O)C(O)S	334.3

**Hydrogenation of the C=O bond with [H][H]**

substituent	molecule	product	reaction enthalpy (kcal/mol)
trifluoromethyl	CC(=O)OCC(=O)c1cccc(C(F)(F)F)c1	CC(=O)OCC(O)c1cccc(C(F)(F)F)c1	-16.1
cyano	CC(=O)OCC(=O)c1cccc(C#N)c1	CC(=O)OCC(O)c1cccc(C#N)c1	-16.4
chloro	CC(=O)OCC(=O)c1cccc(Cl)c1	CC(=O)OCC(O)c1cccc(Cl)c1	-15.7
bromo	CC(=O)OCC(=O)c1cccc(Br)c1	CC(=O)OCC(O)c1cccc(Br)c1	-15.9
methoxy	COc1cccc(C(=O)COC(C)=O)c1	COc1cccc(C(O)COC(C)=O)c1	-14.2
isopropyl	CC(=O)OCC(=O)c1cccc(C(C)C)c1	CC(=O)OCC(O)c1cccc(C(C)C)c1	-14.8
ethyl	CCc1cccc(C(=O)COC(C)=O)c1	CCc1cccc(C(O)COC(C)=O)c1	-14.9
acetamido	CC(=O)Nc1cccc(C(=O)COC(C)=O)c1	CC(=O)Nc1cccc(C(O)COC(C)=O)c1	-14.7
cyclopropyl	CC(=O)OCC(=O)c1cccc(C2CC2)c1	CC(=O)OCC(O)c1cccc(C2CC2)c1	-14.8
dimethylamino	CC(=O)OCC(=O)c1cccc(N(C)C)c1	CC(=O)OCC(O)c1cccc(N(C)C)c1	-14.5
nitro	CC(=O)OCC(=O)c1cccc([N+](=O)[O-])c1	CC(=O)OCC(O)c1cccc([N+](=O)[O-])c1	-15.9
aminomethyl	CC(=O)OCC(=O)c1cccc(CN)c1	CC(=O)OCC(O)c1cccc(CN)c1	-14.4
hydroxy	CC(=O)OCC(=O)c1cccc(O)c1	CC(=O)OCC(O)c1cccc(O)c1	-15.2
carboxy	CC(=O)OCC(=O)c1cccc(C(=O)O)c1	CC(=O)OCC(O)c1cccc(C(=O)O)c1	-15.7
H	CC(=O)OCC(=O)c1ccccc1	CC(=O)OCC(O)c1ccccc1	-15.0
methyl	CC(=O)OCC(=O)c1cccc(C)c1	CC(=O)OCC(O)c1cccc(C)c1	-14.8
mercapto	CC(=O)OCC(=O)c1cccc(S)c1	CC(=O)OCC(O)c1cccc(S)c1	-15.2
hydroxymethyl	CC(=O)OCC(=O)c1cccc(CO)c1	CC(=O)OCC(O)c1cccc(CO)c1	-14.8
methoxycarbonyl	COC(=O)c1cccc(C(=O)COC(C)=O)c1	COC(=O)c1cccc(C(O)COC(C)=O)c1	-15.4
tert-butyl	CC(=O)OCC(=O)c1cccc(C(C)(C)C)c1	CC(=O)OCC(O)c1cccc(C(C)(C)C)c1	-14.6